# Bonds broken and formed, computed (isolated molecules, 298.15 K, bond dissociation enthalpies in kJ/mol, ±2 kJ/mol)

C#Cc1ccc2ccc(Cl)cc2n1 + [H][H] -> Cl + C#Cc1ccc2ccccc2n1; broken Cl-C in C#Cc1ccc2ccc(Cl)cc2n1 405, H-H in [H][H] 435; formed Cl-H in Cl 431, C-H in C#Cc1ccc2ccccc2n1 472; ΔH 840 - 903 = -63 kJ/mol

CC(C)(C)c1ccc(CO)o1 + S -> CS + CC(C)c1ccc(CO)o1; broken C-C in CC(C)(C)c1ccc(CO)o1 306, S-H in S 380; formed C-S in CS 311, C-H in CC(C)c1ccc(CO)o1 346; ΔH 686 - 657 = 29 kJ/mol